Computed tautomers (gas phase, 298.15 K, from a machine-learned potential, ±1.9 kJ/mol):

tautomer A,tautomer B,ΔH (A to B) (kJ/mol),ΔG (A to B) (kJ/mol)
Nc1ccc(C=CS)cc1,Nc1ccc(CC=S)cc1,14,16